**Conformers (computed, gas phase, atoms numbered as in the SMILES, hydrogens last, machine-learned potential, ±0.004 eV)**

COC/C=C\[C@@H](C=O)P(C)C:

conformer: shape | ΔE (eV)
- 1: C1-O2-C3-C4 179°; O2-C3-C4-C5 124°; C4-C5-C6-C7 146°; C5-C6-C7-O8 21°; C5-C6-P9-C10 61° | 0.000
- 2: C1-O2-C3-C4 71°; O2-C3-C4-C5 -119°; C4-C5-C6-C7 144°; C5-C6-C7-O8 21°; C5-C6-P9-C10 -43° | 0.010
- 3: C1-O2-C3-C4 72°; O2-C3-C4-C5 -125°; C4-C5-C6-C7 136°; C5-C6-C7-O8 -142°; C5-C6-P9-C10 70° | 0.034
- 4: C1-O2-C3-C4 -178°; O2-C3-C4-C5 -136°; C4-C5-C6-C7 137°; C5-C6-C7-O8 -145°; C5-C6-P9-C10 170° | 0.045
- 5: C1-O2-C3-C4 -180°; O2-C3-C4-C5 5°; C4-C5-C6-C7 135°; C5-C6-C7-O8 -146°; C5-C6-P9-C10 64° | 0.059

COC/C=C/[C@@H](C=O)S(C)(=O)=O:

- 1: C1-O2-C3-C4 179°; O2-C3-C4-C5 -2°; C4-C5-C6-C7 156°; C5-C6-C7-O8 26°; C5-C6-S9-C10 -52° | 0.000
- 2: C1-O2-C3-C4 69°; O2-C3-C4-C5 -120°; C4-C5-C6-C7 133°; C5-C6-C7-O8 -147°; C5-C6-S9-C10 171° | 0.031
- 3: C1-O2-C3-C4 83°; O2-C3-C4-C5 7°; C4-C5-C6-C7 154°; C5-C6-C7-O8 22°; C5-C6-S9-C10 -52° | 0.031
- 4: C1-O2-C3-C4 -177°; O2-C3-C4-C5 3°; C4-C5-C6-C7 132°; C5-C6-C7-O8 -145°; C5-C6-S9-C10 173° | 0.037
- 5: C1-O2-C3-C4 -84°; O2-C3-C4-C5 -10°; C4-C5-C6-C7 151°; C5-C6-C7-O8 29°; C5-C6-S9-C10 -55° | 0.046

COC/C=C\[C@@H](C=O)S(C)(=O)=O:

- 1: C1-O2-C3-C4 -175°; O2-C3-C4-C5 -141°; C4-C5-C6-C7 158°; C5-C6-C7-O8 25°; C5-C6-S9-C10 -53° | 0.000
- 2: C1-O2-C3-C4 -177°; O2-C3-C4-C5 6°; C4-C5-C6-C7 135°; C5-C6-C7-O8 -10°; C5-C6-S9-C10 60° | 0.035
- 3: C1-O2-C3-C4 -72°; O2-C3-C4-C5 142°; C4-C5-C6-C7 150°; C5-C6-C7-O8 25°; C5-C6-S9-C10 -51° | 0.038
- 4: C1-O2-C3-C4 -178°; O2-C3-C4-C5 -13°; C4-C5-C6-C7 69°; C5-C6-C7-O8 -163°; C5-C6-S9-C10 170° | 0.052
- 5: C1-O2-C3-C4 -177°; O2-C3-C4-C5 141°; C4-C5-C6-C7 155°; C5-C6-C7-O8 24°; C5-C6-S9-C10 -49° | 0.052